Reaction enthalpies from bond strengths (computed, gas phase, 298.15 K, bond dissociation enthalpies in kJ/mol, from a machine-learned potential, ±2 kJ/mol)

CN(CC(=O)O)[N+](=O)[O-] + hydrogen sulfide, S → O=C(O)CS + CN[N+](=O)[O-]
Broken: C-N in CN(CC(=O)O)[N+](=O)[O-] 334.7, S-H in hydrogen sulfide, S 380.5
Formed: C-S in O=C(O)CS 287.3, N-H in CN[N+](=O)[O-] 419.1
ΔH = 715.2 - 706.4 = 8.8 kJ/mol